## Electron affinities of radicals, computed (isolated molecules, 298.15 K, machine-learned potential, ±2 kJ/mol)

radical	anion	electron affinity (kJ/mol)
COC[C]1C(=O)OCC1F	COC[C-]1C(=O)OCC1F	258
COCC1[CH]C(=O)OC1	COCC1[CH-]C(=O)OC1	186
COCC1COC(=O)[C]1C(=O)OC	COCC1COC(=O)[C-]1C(=O)OC	274